Computed geometry and vibrations (gas phase, Å, at the energy minimum):

OC/C=C/CCc1ccccc1, C11H14O:

26
C11H14O
C -1.328 1.699 0.763
C 1.012 1.153 1.459
C -0.304 1.079 1.657
H 0.497 -3.200 -0.739
H -0.838 2.380 0.066
H -0.926 1.225 -2.405
C 0.323 -0.484 -2.751
H 1.508 -0.145 3.071
H 2.794 0.991 2.650
C -2.089 0.620 -0.032
C -0.742 -1.483 -0.393
O 2.671 -0.579 1.399
H 1.402 1.739 0.633
H -2.048 2.281 1.342
C -0.613 0.256 -2.037
H -2.648 -0.012 0.661
H 0.731 -0.090 -3.671
H -1.155 -1.876 0.527
C 0.733 -1.728 -2.284
C 2.007 0.360 2.240
H 1.462 -2.304 -2.836
C -1.154 -0.230 -0.847
H 2.002 -0.989 0.844
H -0.674 0.460 2.471
C 0.192 -2.229 -1.105
H -2.817 1.107 -0.683

Vibrational wavenumbers, cm⁻¹: 23, 40, 61, 97, 140, 152, 238, 293, 352, 378, 411, 418, 442, 501, 516, 574, 629, 711, 764, 778, 819, 860, 886, 914, 945, 969, 987, 996, 1003, 1007, 1019, 1043, 1050, 1075, 1110, 1130, 1172, 1188, 1199, 1218, 1233, 1235, 1302, 1324, 1330, 1345, 1362, 1368, 1381, 1430, 1487, 1488, 1497, 1520, 1534, 1632, 1654, 1723, 3017, 3036, 3042, 3082, 3092, 3093, 3123, 3148, 3166, 3170, 3186, 3194, 3208, 3798
Zero-point energy: 6.094 eV
Entropy at 298.15 K (vibrations below 60 cm^-1 counted as 60): 450.0 J/(mol K)
Rotational constants (GHz): 1.127, 0.785, 0.556

OC/C=C\CCc1ccccc1, C11H14O:

26
C11H14O
H 0.065 0.790 2.610
H 1.079 -1.505 2.753
C -1.070 2.099 -1.016
C 1.966 -0.462 1.129
H -2.380 1.633 -2.653
C -0.340 -0.049 2.042
C -0.550 1.670 0.203
C -1.858 -0.334 0.058
C -2.376 0.086 -1.161
O 1.088 -0.394 -2.234
H 2.584 0.156 1.773
C 1.571 -1.283 -1.235
H -2.170 -1.284 0.475
C -0.938 0.451 0.756
H -0.755 3.046 -1.431
H 0.168 2.286 0.728
C 2.309 -0.547 -0.160
H -3.085 -0.537 -1.688
H 2.247 -1.960 -1.757
H 3.183 -0.002 -0.499
C 0.775 -1.082 1.793
H -1.118 -0.509 2.653
H 0.754 -1.878 -0.824
H 0.371 -1.901 1.200
C -1.982 1.306 -1.703
H 0.465 0.206 -1.812

Vibrational wavenumbers, cm⁻¹: 45, 60, 74, 98, 131, 192, 268, 304, 354, 364, 386, 411, 496, 535, 549, 601, 629, 713, 742, 767, 784, 856, 864, 920, 948, 962, 989, 1006, 1007, 1010, 1019, 1028, 1050, 1065, 1084, 1116, 1173, 1183, 1199, 1220, 1233, 1244, 1284, 1326, 1344, 1362, 1368, 1371, 1412, 1449, 1487, 1492, 1498, 1517, 1533, 1631, 1653, 1709, 3039, 3042, 3051, 3086, 3093, 3104, 3133, 3162, 3167, 3177, 3190, 3198, 3210, 3795
Zero-point energy: 6.110 eV
Entropy at 298.15 K (vibrations below 60 cm^-1 counted as 60): 444.1 J/(mol K)
Rotational constants (GHz): 1.256, 0.833, 0.642

OC/C=C/COc1ccccc1, C10H12O2:

24
C10H12O2
H 3.917 2.447 1.026
H 1.582 -0.030 2.122
H 0.710 -2.404 -1.752
H -3.992 -0.904 -1.779
C -0.324 -2.089 -1.773
C 1.513 2.034 1.759
C -1.234 -2.659 -2.647
H -3.272 -2.681 -3.341
C 2.725 2.391 2.556
C -0.149 0.420 0.848
H 1.011 2.850 1.249
C -0.734 -1.084 -0.895
H -0.551 1.293 0.327
O 3.710 3.034 1.757
H -2.397 0.119 -0.226
C -2.564 -2.237 -2.657
H -0.928 0.020 1.506
H 2.477 3.110 3.336
C 1.064 0.787 1.630
C -2.965 -1.241 -1.781
H 3.129 1.497 3.038
H -0.907 -3.435 -3.324
C -2.059 -0.657 -0.895
O 0.237 -0.581 -0.084

Vibrational wavenumbers, cm⁻¹: 31, 40, 79, 102, 139, 201, 233, 246, 309, 335, 419, 440, 480, 515, 526, 609, 622, 702, 764, 803, 830, 858, 898, 938, 977, 996, 1000, 1011, 1014, 1042, 1051, 1074, 1104, 1120, 1156, 1171, 1195, 1211, 1258, 1277, 1312, 1321, 1331, 1360, 1372, 1415, 1426, 1492, 1514, 1515, 1535, 1637, 1653, 1731, 3004, 3025, 3056, 3097, 3152, 3157, 3184, 3191, 3205, 3212, 3220, 3836
Zero-point energy: 5.438 eV
Entropy at 298.15 K (vibrations below 60 cm^-1 counted as 60): 448.1 J/(mol K)
Rotational constants (GHz): 3.365, 0.304, 0.290

OC/C=C\COc1ccccc1, C10H12O2:

24
C10H12O2
H 0.294 3.398 1.799
C 1.860 2.007 1.312
C -1.039 -2.021 0.494
C -1.201 0.096 -1.969
H -1.518 1.721 1.573
H -1.983 -2.536 0.669
H -0.290 -2.502 1.130
H 0.428 1.002 -1.432
C -0.190 0.131 1.058
O -0.144 1.020 -2.205
O -1.266 -0.697 0.943
C 0.535 2.378 1.534
H -1.741 0.337 -1.056
C -0.632 -2.180 -0.944
C -0.695 -1.318 -1.962
H -0.305 -1.656 -2.916
H 1.378 -1.258 0.535
C 1.130 -0.251 0.831
H 2.654 2.734 1.403
H -1.884 0.221 -2.807
C -0.485 1.449 1.410
C 2.147 0.695 0.966
H -0.225 -3.165 -1.151
H 3.169 0.394 0.786

Vibrational wavenumbers, cm⁻¹: 36, 48, 98, 106, 196, 245, 276, 291, 323, 373, 419, 450, 502, 522, 553, 621, 704, 715, 754, 768, 800, 834, 874, 902, 966, 979, 999, 1005, 1015, 1038, 1042, 1059, 1060, 1105, 1127, 1172, 1195, 1211, 1262, 1294, 1304, 1343, 1359, 1369, 1412, 1416, 1446, 1490, 1504, 1524, 1534, 1636, 1650, 1716, 3019, 3071, 3087, 3121, 3132, 3161, 3187, 3194, 3206, 3214, 3223, 3801
Zero-point energy: 5.459 eV
Entropy at 298.15 K (vibrations below 60 cm^-1 counted as 60): 434.2 J/(mol K)
Rotational constants (GHz): 1.442, 0.751, 0.648